**Bonds broken and formed (computed, isolated molecules, 298.15 K, bond dissociation enthalpies in kcal/mol, ±0.6 kcal/mol)**

CC(=O)OC1CCN(OC(C)=O)CC1 + BrBr (bromine) → CC(=O)ON1CCC(Br)CC1 + CC(=O)OBr: ΔH 23.2 kcal/mol
  broken: C-O in CC(=O)OC1CCN(OC(C)=O)CC1 90.7, Br-Br in BrBr (bromine) 46.0
  formed: C-Br in CC(=O)ON1CCC(Br)CC1 71.0, O-Br in CC(=O)OBr 42.5